## Calculated vibrations of O=C1[C@H](Oc2ccccc2)CC[C@H]1[SiH3], C11H14O2Si (isolated molecules, harmonic)

Frequencies (harmonic, cm-1): 26, 53, 71, 90, 120, 158, 175, 197, 255, 260, 331, 409, 420, 470, 514, 545, 565, 598, 622, 638, 664, 691, 704, 766, 796, 825, 840, 857, 872, 909, 921, 935, 962, 964, 980, 984, 998, 1017, 1018, 1047, 1060, 1064, 1104, 1128, 1165, 1170, 1198, 1201, 1231, 1256, 1269, 1307, 1326, 1337, 1351, 1364, 1373, 1481, 1492, 1513, 1533, 1639, 1650, 1781, 2245, 2255, 2284, 3053, 3061, 3073, 3087, 3109, 3129, 3184, 3192, 3204, 3211, 3223
Zero-point energy: 6.049 eV
Entropy at 298.15 K (vibrations below 60 cm^-1 counted as 60): 481.2 J/(mol K)
Rotational constants (GHz): 1.654, 0.315, 0.283